Interaction energies, computed (gas phase, molecules kept rigid in the shapes that they have in contact, zero with the same shapes far apart, machine-learned potential, ±0.4 kJ/mol):

CO[SiH2]P(C)C and trimethylamine (CN(C)C), P···N:

| distance (Å) | energy (kJ/mol) |
| --- | --- |
| 3.07 | -11 |
| 3.27 | -17 |
| 3.47 | -19 |
| 3.67 | -18 |
| 3.87 | -16 |
| 4.17 | -13 |
| 4.47 | -10 |
| 4.97 | -6 |
| 5.47 | -4 |
| 6.47 | -1 |
| 7.47 | -1 |
| 9.47 | 0 |

C#CCC(=C)O and water (O), H···O:

| distance (Å) | energy (kJ/mol) |
| --- | --- |
| 1.45 | -14 |
| 1.65 | -34 |
| 1.85 | -39 |
| 2.05 | -36 |
| 2.25 | -32 |
| 2.55 | -24 |
| 2.85 | -18 |
| 3.35 | -10 |
| 3.85 | -6 |
| 4.85 | -2 |
| 5.85 | -1 |
| 7.85 | 0 |